## Computed reaction enthalpies from bond strengths (isolated molecules, 298.15 K, bond dissociation enthalpies in kJ/mol, ±2 kJ/mol)

CC(C)(C)C=CC=CN + BrBr -> NC=CBr + CC(C)(C)C=CBr
Broken: C-C in CC(C)(C)C=CC=CN 490.7, Br-Br in BrBr 192.5
Formed: C-Br in NC=CBr 351.5, C-Br in CC(C)(C)C=CBr 335.2
ΔH = 683.2 - 686.7 = -3.5 kJ/mol